Computed heats of reaction (isolated molecules, 298.15 K, from a machine-learned potential, ±0.6 kcal/mol)

| reaction | type | heat of reaction (kcal/mol) |
| --- | --- | --- |
| Oc1ccc(Br)[nH]1 + nitric acid (O[N+](=O)[O-]) = O=[N+]([O-])c1cc(Br)[nH]c1O + water (O) | nitration of the aromatic ring with nitric acid | -37.0 |
| Oc1ccc(Br)[nH]1 + chlorine (ClCl) = Oc1cc(Cl)c(Br)[nH]1 + hydrogen chloride (Cl) | chlorination of the aromatic ring | -26.6 |
| Oc1ccc(Br)[nH]1 + chlorine (ClCl) = Oc1[nH]c(Br)cc1Cl + hydrogen chloride (Cl) | chlorination of the aromatic ring | -27.5 |
| Oc1ccc(Br)[nH]1 + nitric acid (O[N+](=O)[O-]) = O=[N+]([O-])c1cc(O)[nH]c1Br + water (O) | nitration of the aromatic ring with nitric acid | -28.1 |
| Oc1ccc(Br)[nH]1 + hydrogen chloride (Cl) = Oc1ccc(Cl)[nH]1 + hydrogen bromide (Br) | exchange of bromine for chlorine | 1.2 |
| N#CCC(N)=O + chlorine (ClCl) = N#CC(Cl)C(N)=O + hydrogen chloride (Cl) | chlorination of a saturated carbon | -19.5 |
| N#CCC(N)=O + methane (C) = CCC#N + formamide (NC=O) | exchange of groups with methane | 6.8 |
| N#CCC(N)=O + water (O) = ammonia (N) + N#CCC(=O)O | hydrolysis of the C(=O)-N bond | 4.4 |
| N#CCC(N)=O + methane (C) = hydrogen cyanide (C#N) + CCC(N)=O | exchange of groups with methane | 8.3 |
| N#CCC(N)=O + water (O) = NC(=O)CC(N)=O | addition of water to the C≡N bond | -20.2 |
| COc1cnc(NO)s1 + chlorine (ClCl) = ONc1ncc(OCCl)s1 + hydrogen chloride (Cl) | chlorination of a saturated carbon | -29.1 |
| COc1cnc(NO)s1 + nitric acid (O[N+](=O)[O-]) = COc1sc(NO)nc1[N+](=O)[O-] + water (O) | nitration of the aromatic ring with nitric acid | -24.8 |
| COc1cnc(NO)s1 + chlorine (ClCl) = COc1sc(NO)nc1Cl + hydrogen chloride (Cl) | chlorination of the aromatic ring | -26.8 |
| CC(N)N + methane (C) = ethane (CC) + NCN | exchange of groups with methane | 6.2 |
| CC(N)N + chlorine (ClCl) = CC(N)(N)Cl + hydrogen chloride (Cl) | chlorination of a saturated carbon | -37.9 |
| CC(N)N + chlorine (ClCl) = NC(N)CCl + hydrogen chloride (Cl) | chlorination of a saturated carbon | -29.4 |
| O=C(O)C=CP + methylamine (CN) = CNC(=O)C=CP + water (O) | condensation of the acid with methylamine | -6.4 |
| O=C(O)C=CP = C=CP + carbon dioxide (O=C=O) | loss of carbon dioxide | -3.7 |
| O=C(O)C=CP + hydrogen ([H][H]) = O=C(O)CCP | hydrogenation of the C=C bond | -28.3 |
| O=C(O)C=CP + hydrogen bromide (Br) = O=C(O)CC(P)Br | addition of hydrogen bromide to the C=C bond | -13.6 |
| O=C(O)C=CP + bromine (BrBr) = O=C(O)C(Br)C(P)Br | addition of bromine to the C=C bond | -21.3 |
| O=C(O)C=CP + water (O) = O=C(O)C(O)CP | addition of water to the C=C bond | -9.5 |
| O=C(O)C=CP + methanol (CO) = COC(=O)C=CP + water (O) | esterification with methanol | -5.1 |
| O=C(O)C=CP + methane (C) = CC=CP + formic acid (O=CO) | exchange of groups with methane | 9.9 |
| CC1NC1C(N)=O + chlorine (ClCl) = CC1NC1(Cl)C(N)=O + hydrogen chloride (Cl) | chlorination of a saturated carbon | -29.9 |
| CC1NC1C(N)=O + water (O) = CC1NC1C(=O)O + ammonia (N) | hydrolysis of the C(=O)-N bond | 1.6 |
| CC1NC1C(N)=O + chlorine (ClCl) = NC(=O)C1NC1CCl + hydrogen chloride (Cl) | chlorination of a saturated carbon | -28.1 |
| CC1NC1C(N)=O + methane (C) = CC1NC1C + formamide (NC=O) | exchange of groups with methane | 10.9 |
| COC(C)(C#N)OC + chlorine (ClCl) = COC(C#N)(CCl)OC + hydrogen chloride (Cl) | chlorination of a saturated carbon | -24.8 |
| COC(C)(C#N)OC + methane (C) = hydrogen cyanide (C#N) + COC(C)(C)OC | exchange of groups with methane | 2.6 |
| COC(C)(C#N)OC + methane (C) = ethane (CC) + COC(C#N)OC | exchange of groups with methane | 7.6 |
| COC(C)(C#N)OC + chlorine (ClCl) = COC(C)(C#N)OCCl + hydrogen chloride (Cl) | chlorination of a saturated carbon | -29.8 |
| COC(C)(C#N)OC + water (O) = COC(C)(OC)C(N)=O | addition of water to the C≡N bond | -22.2 |
| NCCC(F)C1CCC1 + hydrogen ([H][H]) = CCCCC(F)CCN | opening of the four-membered ring with hydrogen | -34.0 |
| NCCC(F)C1CCC1 + chlorine (ClCl) = NCCC(F)(Cl)C1CCC1 + hydrogen chloride (Cl) | chlorination of a saturated carbon | -33.0 |
| NCCC(F)C1CCC1 + chlorine (ClCl) = NC(Cl)CC(F)C1CCC1 + hydrogen chloride (Cl) | chlorination of a saturated carbon | -36.4 |
| NCCC(F)C1CCC1 + methane (C) = CC(F)C1CCC1 + ethylamine (CCN) | exchange of groups with methane | 2.6 |
| NCCC(F)C1CCC1 + methane (C) = CCCN + fluoromethylcyclobutane (FCC1CCC1) | exchange of groups with methane | 7.7 |
| NCCC(F)C1CCC1 + hydrogen ([H][H]) = CCC(C)C(F)CCN | opening of the four-membered ring with hydrogen | -33.9 |